# Computed conformers (gas phase, atoms numbered as in the SMILES, hydrogens last, ±0.004 eV)

## O=C(Nc1nnns1)[C@H]1COCCc2c1oc1cccnc21

conformer: shape | ΔE (eV)
- 1: O1-C2-N3-C4 1°; C2-N3-C4-N5 -180°; O1-C2-C9-C10 144°; hydrogen bond N3-H···O11 1.94 Å | 0.000
- 2: O1-C2-N3-C4 2°; C2-N3-C4-N5 177°; O1-C2-C9-C10 29° | 0.069
- 3: O1-C2-N3-C4 0°; C2-N3-C4-N5 -178°; O1-C2-C9-C10 129°; hydrogen bond N3-H···O11 1.99 Å | 0.108

## C=CC[SiH2]OCSC

- 1: C1-C2-C3-Si4 -97°; C2-C3-Si4-O5 -177°; C3-Si4-O5-C6 93°; Si4-O5-C6-S7 -61°; O5-C6-S7-C8 -64° | 0.000
- 2: C1-C2-C3-Si4 103°; C2-C3-Si4-O5 52°; C3-Si4-O5-C6 75°; Si4-O5-C6-S7 -82°; O5-C6-S7-C8 -66° | 0.013
- 3: C1-C2-C3-Si4 -102°; C2-C3-Si4-O5 65°; C3-Si4-O5-C6 -94°; Si4-O5-C6-S7 -84°; O5-C6-S7-C8 -65° | 0.045
- 4: C1-C2-C3-Si4 107°; C2-C3-Si4-O5 -63°; C3-Si4-O5-C6 85°; Si4-O5-C6-S7 -176°; O5-C6-S7-C8 67° | 0.086
- 5: C1-C2-C3-Si4 -101°; C2-C3-Si4-O5 -172°; C3-Si4-O5-C6 172°; Si4-O5-C6-S7 -160°; O5-C6-S7-C8 66° | 0.091